# Electron affinities of radicals, computed (gas phase, 298.15 K, from a machine-learned potential, ±0.02 eV)

radical	anion	electron affinity (eV)
C=CCCC(C=C)C[O]	C=CCCC(C=C)C[O-]	2.047